## Heats of reaction (computed, gas phase, 298.15 K, from a machine-learned potential, ±0.8 kcal/mol)

reaction	reaction enthalpy (kcal/mol)	ΔG (kcal/mol)
C=NC(=O)Cc1ccc(C(F)(F)F)cc1 + nitric acid, O[N+](=O)[O-] ⇌ C=NC(=O)Cc1ccc(C(F)(F)F)c([N+](=O)[O-])c1 + water, O	-21.7	-19.7
C=NC(=O)Cc1ccc(C)cc1 + hydrogen, [H][H] ⇌ CNC(=O)Cc1ccc(C)cc1	-37.8	-29.6